## Enthalpies of homolysis, computed (gas phase, 298.15 K, ±0.6 kcal/mol)

### CC(=O)OCNC(=O)Cc1ccc([N+](=O)[O-])cc1

bond: radicals formed, enthalpy of homolysis (kcal/mol)
C-C: methyl radical ([CH3]) + O=[C]OCNC(=O)Cc1ccc([N+](=O)[O-])cc1, 96.1
C-O: acetyl radical (C[C]=O) + [O]CNC(=O)Cc1ccc([N+](=O)[O-])cc1, 101.6
C-O: CC([O])=O + [CH2]NC(=O)Cc1ccc([N+](=O)[O-])cc1, 87.2
C-N: [CH2]OC(C)=O + [NH]C(=O)Cc1ccc([N+](=O)[O-])cc1, 100.5
C-N: CC(=O)OC[NH] + O=[C]Cc1ccc([N+](=O)[O-])cc1, 100.3
C-C: CC(=O)OCN[C]=O + [CH2]c1ccc([N+](=O)[O-])cc1, 75.9
C-C: [CH2]C(=O)NCOC(C)=O + O=[N+]([O-])c1cc[c]cc1, 100.3
C-H: [CH2]C(=O)OCNC(=O)Cc1ccc([N+](=O)[O-])cc1 + hydrogen atom ([H]), 98.5
C-H: CC(=O)O[CH]NC(=O)Cc1ccc([N+](=O)[O-])cc1 + hydrogen atom ([H]), 99.0
N-H: CC(=O)OC[N]C(=O)Cc1ccc([N+](=O)[O-])cc1 + hydrogen atom ([H]), 110.5
C-H: CC(=O)OCNC(=O)[CH]c1ccc([N+](=O)[O-])cc1 + hydrogen atom ([H]), 85.8
C-H: CC(=O)OCNC(=O)Cc1[c]cc([N+](=O)[O-])cc1 + hydrogen atom ([H]), 113.5
C-H: CC(=O)OCNC(=O)Cc1c[c]c([N+](=O)[O-])cc1 + hydrogen atom ([H]), 115.5
C-N: CC(=O)OCNC(=O)Cc1cc[c]cc1 + O=[N+][O-], 73.6

### CC(=O)OCNC(=O)Cc1ccccc1

C-C: methyl radical ([CH3]) + O=[C]OCNC(=O)Cc1ccccc1, 94.9
C-O: acetyl radical (C[C]=O) + [O]CNC(=O)Cc1ccccc1, 100.8
C-O: CC([O])=O + [CH2]NC(=O)Cc1ccccc1, 85.9
C-N: [CH2]OC(C)=O + [NH]C(=O)Cc1ccccc1, 100.3
C-N: CC(=O)OC[NH] + O=[C]Cc1ccccc1, 100.2
C-C: CC(=O)OCN[C]=O + benzyl radical ([CH2]c1ccccc1), 77.1
C-C: [CH2]C(=O)NCOC(C)=O + phenyl radical ([c]1ccccc1), 99.9
C-H: [CH2]C(=O)OCNC(=O)Cc1ccccc1 + hydrogen atom ([H]), 98.6
C-H: CC(=O)O[CH]NC(=O)Cc1ccccc1 + hydrogen atom ([H]), 98.9
N-H: CC(=O)OC[N]C(=O)Cc1ccccc1 + hydrogen atom ([H]), 110.6
C-H: CC(=O)OCNC(=O)[CH]c1ccccc1 + hydrogen atom ([H]), 85.9
C-H: CC(=O)OCNC(=O)Cc1[c]cccc1 + hydrogen atom ([H]), 112.9
C-H: CC(=O)OCNC(=O)Cc1c[c]ccc1 + hydrogen atom ([H]), 112.7
C-H: CC(=O)OCNC(=O)Cc1cc[c]cc1 + hydrogen atom ([H]), 112.9

### CC(C)(C)CC(=O)NCBr

C-C: methyl radical ([CH3]) + C[C](C)CC(=O)NCBr, 88.5
C-C: tert-butyl radical (C[C](C)C) + [CH2]C(=O)NCBr, 83.7
C-C: [CH2]C(C)(C)C + O=[C]NCBr, 90.3
C-N: CC(C)(C)C[C]=O + [NH]CBr, 96.6
C-N: CC(C)(C)CC([NH])=O + [CH2]Br, 96.7
C-Br: [CH2]NC(=O)CC(C)(C)C + bromine atom ([Br]), 65.1
C-H: [CH2]C(C)(C)CC(=O)NCBr + hydrogen atom ([H]), 102.9
C-H: CC(C)(C)[CH]C(=O)NCBr + hydrogen atom ([H]), 97.2
N-H: CC(C)(C)CC(=O)[N]CBr + hydrogen atom ([H]), 110.5
C-H: CC(C)(C)CC(=O)N[CH]Br + hydrogen atom ([H]), 96.3

### CC(C)(C)CC(=O)NCC#N

C-C: methyl radical ([CH3]) + C[C](C)CC(=O)NCC#N, 86.9
C-C: tert-butyl radical (C[C](C)C) + [CH2]C(=O)NCC#N, 83.9
C-C: [CH2]C(C)(C)C + N#CCN[C]=O, 90.1
C-N: CC(C)(C)C[C]=O + N#CC[NH], 96.4
C-N: CC(C)(C)CC([NH])=O + [CH2]C#N, 85.7
C-C: [CH2]NC(=O)CC(C)(C)C + [C]#N, 110.5
C-H: [CH2]C(C)(C)CC(=O)NCC#N + hydrogen atom ([H]), 102.7
C-H: CC(C)(C)[CH]C(=O)NCC#N + hydrogen atom ([H]), 95.5
N-H: CC(C)(C)CC(=O)[N]CC#N + hydrogen atom ([H]), 109.1
C-H: CC(C)(C)CC(=O)N[CH]C#N + hydrogen atom ([H]), 84.7

### CC(C)(C)CC(=O)NCCc1ccccc1

C-C: methyl radical ([CH3]) + C[C](C)CC(=O)NCCc1ccccc1, 86.3
C-C: tert-butyl radical (C[C](C)C) + [CH2]C(=O)NCCc1ccccc1, 83.4
C-C: [CH2]C(C)(C)C + O=[C]NCCc1ccccc1, 88.5
C-N: CC(C)(C)C[C]=O + [NH]CCc1ccccc1, 97.4
C-N: CC(C)(C)CC([NH])=O + [CH2]Cc1ccccc1, 98.1
C-C: [CH2]NC(=O)CC(C)(C)C + benzyl radical ([CH2]c1ccccc1), 72.6
C-C: [CH2]CNC(=O)CC(C)(C)C + phenyl radical ([c]1ccccc1), 104.8
C-H: [CH2]C(C)(C)CC(=O)NCCc1ccccc1 + hydrogen atom ([H]), 102.4
C-H: CC(C)(C)[CH]C(=O)NCCc1ccccc1 + hydrogen atom ([H]), 95.1
N-H: CC(C)(C)CC(=O)[N]CCc1ccccc1 + hydrogen atom ([H]), 107.2
C-H: CC(C)(C)CC(=O)N[CH]Cc1ccccc1 + hydrogen atom ([H]), 93.4
C-H: CC(C)(C)CC(=O)NC[CH]c1ccccc1 + hydrogen atom ([H]), 90.4
C-H: CC(C)(C)CC(=O)NCCc1[c]cccc1 + hydrogen atom ([H]), 111.8
C-H: CC(C)(C)CC(=O)NCCc1c[c]ccc1 + hydrogen atom ([H]), 112.5
C-H: CC(C)(C)CC(=O)NCCc1cc[c]cc1 + hydrogen atom ([H]), 112.9

### CC(C)(C)CC(=O)NCCl

C-C: methyl radical ([CH3]) + C[C](C)CC(=O)NCCl, 86.8
C-C: tert-butyl radical (C[C](C)C) + [CH2]C(=O)NCCl, 85.4
C-C: [CH2]C(C)(C)C + O=[C]NCCl, 90.0
C-N: CC(C)(C)C[C]=O + [NH]CCl, 96.0
C-N: CC(C)(C)CC([NH])=O + [CH2]Cl, 95.4
C-Cl: [CH2]NC(=O)CC(C)(C)C + chlorine atom ([Cl]), 78.7
C-H: [CH2]C(C)(C)CC(=O)NCCl + hydrogen atom ([H]), 102.8
C-H: CC(C)(C)[CH]C(=O)NCCl + hydrogen atom ([H]), 95.2
N-H: CC(C)(C)CC(=O)[N]CCl + hydrogen atom ([H]), 110.1
C-H: CC(C)(C)CC(=O)N[CH]Cl + hydrogen atom ([H]), 95.3